Conformers, calculated (gas phase, atoms numbered as in the SMILES, hydrogens last, ±0.1 kcal/mol):

**C/C=C/[C@H]1C[C@@H]1[S@](C)=O**

conformer: shape, energy above the lowest (kcal/mol)
1: C2-C3-C4-C5 23°; C5-C6-S7-C8 80°, 0.00
2: C2-C3-C4-C5 -94°; C5-C6-S7-C8 79°, 0.24
3: C2-C3-C4-C5 149°; C5-C6-S7-C8 -158°, 0.26
4: C2-C3-C4-C5 -92°; C5-C6-S7-C8 -158°, 1.30
5: C2-C3-C4-C5 -38°; C5-C6-S7-C8 -161°, 2.08

**C/C=C\[C@H]1C[C@H]1[S@](C)=O**

1: C2-C3-C4-C5 152°; C5-C6-S7-C8 140°, 0.00
2: C2-C3-C4-C5 -153°; C5-C6-S7-C8 -94°, 0.70
3: C2-C3-C4-C5 59°; C5-C6-S7-C8 -94°, 1.59